# Reaction energies, computed (isolated molecules, 298.15 K, from a machine-learned potential, ±3 kJ/mol)

reaction: type; reaction enthalpy (kJ/mol); Gibbs energy of reaction (kJ/mol)
- FC(F)(F)C1CCN(C(F)(F)F)CC1 + ClCl → FC(F)(F)C1CCN(C(F)(F)F)C(Cl)C1 + Cl: chlorination of a saturated carbon; -131.9; -128.9
- FC(F)(F)C1CCN(C(F)(F)F)CC1 + ClCl → FC(F)(F)C1CCN(C(F)(F)F)CC1Cl + Cl: chlorination of a saturated carbon; -110.8; -107.8
- FC(F)(F)C1CCN(C(F)(F)F)CC1 + C → CC1CCN(C(F)(F)F)CC1 + FC(F)F: exchange of groups with methane; 36.1; 28.2
- C=COC(C=C)C(N)=O + O → C=COC(CCO)C(N)=O: addition of water to the C=C bond; -51.6; -0.9
- C=COC(C=C)C(N)=O + C=CC=C → C=COC(C(N)=O)C1CC=CCC1: Diels-Alder reaction with 1,3-butadiene; -172.2; -110.0
- C=COC(C=C)C(N)=O + [H][H] → C=COC(CC)C(N)=O: hydrogenation of the C=C bond; -133.0; -96.2
- C=COC(C=C)C(N)=O + [H][H] → C=CC(OCC)C(N)=O: hydrogenation of the C=C bond; -117.0; -83.2
- C=COC(C=C)C(N)=O + BrBr → C=COC(C(N)=O)C(Br)CBr: addition of bromine to the C=C bond; -110.1; -60.9
- C=COC(C=C)C(N)=O + C → C=CC + C=COCC(N)=O: exchange of groups with methane; 16.7; 6.0
- C=COC(C=C)C(N)=O + C=CC=C → C=CC(OC1CC=CCC1)C(N)=O: Diels-Alder reaction with 1,3-butadiene; -163.0; -102.2
- C=COC(C=C)C(N)=O + O → C=COC(C=C)C(=O)O + N: hydrolysis of the C(=O)-N bond; 19.6; 20.3
- CSc1cc(C2CC2)ccn1 + O[N+](=O)[O-] → CSc1cc(C2CC2)cc([N+](=O)[O-])n1 + O: nitration of the aromatic ring with nitric acid; -125.7; -119.8
- CSc1cc(C2CC2)ccn1 + ClCl → CSc1cc(C2CC2Cl)ccn1 + Cl: chlorination of a saturated carbon; -115.2; -113.1
- CSc1cc(C2CC2)ccn1 + ClCl → CSc1cc(C2(Cl)CC2)ccn1 + Cl: chlorination of a saturated carbon; -112.3; -109.7
- CSc1cc(C2CC2)ccn1 + [H][H] → CSc1cc(C(C)C)ccn1: opening of the three-membered ring with hydrogen; -152.1; -119.4
- CSc1cc(C2CC2)ccn1 + OO → CS(=O)c1cc(C2CC2)ccn1 + O: oxidation of the sulfur atom with hydrogen peroxide; -208.1; -201.4
- CSc1cc(C2CC2)ccn1 + O[N+](=O)[O-] → CSc1cc(C2CC2)c([N+](=O)[O-])cn1 + O: nitration of the aromatic ring with nitric acid; -109.1; -103.4
- CSc1cc(C2CC2)ccn1 + ClCl → CSc1cc(C2CC2)c(Cl)cn1 + Cl: chlorination of the aromatic ring; -115.7; -114.1
- CSc1cc(C2CC2)ccn1 + ClCl → CSc1cc(C2CC2)cc(Cl)n1 + Cl: chlorination of the aromatic ring; -130.4; -128.3
- CSc1cccc(C(=O)NCC(F)(F)F)c1 + ClCl → CSc1cc(Cl)cc(C(=O)NCC(F)(F)F)c1 + Cl: chlorination of the aromatic ring; -120.1; -117.2
- CSc1cccc(C(=O)NCC(F)(F)F)c1 + O → CSc1cccc(C(=O)O)c1 + NCC(F)(F)F: hydrolysis of the C(=O)-N bond; 11.8; 4.1
- CSc1cccc(C(=O)NCC(F)(F)F)c1 + ClCl → O=C(NCC(F)(F)F)c1cccc(SCCl)c1 + Cl: chlorination of a saturated carbon; -110.0; -106.4
- CSc1cccc(C(=O)NCC(F)(F)F)c1 + C → CSc1cccc(C)c1 + O=CNCC(F)(F)F: exchange of groups with methane; 42.0; 25.2
- CSc1cccc(C(=O)NCC(F)(F)F)c1 + O[N+](=O)[O-] → CSc1cc(C(=O)NCC(F)(F)F)cc([N+](=O)[O-])c1 + O: nitration of the aromatic ring with nitric acid; -122.3; -115.4
- CSc1cccc(C(=O)NCC(F)(F)F)c1 + ClCl → CSc1cccc(C(=O)NC(Cl)C(F)(F)F)c1 + Cl: chlorination of a saturated carbon; -106.1; -102.7
- CSc1cccc(C(=O)NCC(F)(F)F)c1 + C → CCNC(=O)c1cccc(SC)c1 + FC(F)F: exchange of groups with methane; 29.4; 20.2
- CSc1cccc(C(=O)NCC(F)(F)F)c1 + OO → CS(=O)c1cccc(C(=O)NCC(F)(F)F)c1 + O: oxidation of the sulfur atom with hydrogen peroxide; -210.9; -204.4
- C[Si](C)(C)N(C(=O)O)c1ccc(C(F)(F)F)cc1 + CN → CNC(=O)N(c1ccc(C(F)(F)F)cc1)[Si](C)(C)C + O: condensation of the acid with methylamine; -27.7; -25.2
- C[Si](C)(C)N(C(=O)O)c1ccc(C(F)(F)F)cc1 + O[N+](=O)[O-] → C[Si](C)(C)N(C(=O)O)c1ccc(C(F)(F)F)c([N+](=O)[O-])c1 + O: nitration of the aromatic ring with nitric acid; -91.0; -82.2
- C[Si](C)(C)N(C(=O)O)c1ccc(C(F)(F)F)cc1 + O[N+](=O)[O-] → C[Si](C)(C)N(C(=O)O)c1ccc(C(F)(F)F)cc1[N+](=O)[O-] + O: nitration of the aromatic ring with nitric acid; -107.1; -98.6
- C[Si](C)(C)N(C(=O)O)c1ccc(C(F)(F)F)cc1 + ClCl → C[Si](C)(CCl)N(C(=O)O)c1ccc(C(F)(F)F)cc1 + Cl: chlorination of a saturated carbon; -109.2; -105.1
- C[Si](C)(C)N(C(=O)O)c1ccc(C(F)(F)F)cc1 + CO → COC(=O)N(c1ccc(C(F)(F)F)cc1)[Si](C)(C)C + O: esterification with methanol; -19.1; -14.3
- C[Si](C)(C)N(C(=O)O)c1ccc(C(F)(F)F)cc1 + O → C[Si](C)(C)Nc1ccc(C(F)(F)F)cc1 + O=C(O)O: hydrolysis of the C(=O)-N bond; 11.0; 4.3
- C[Si](C)(C)N(C(=O)O)c1ccc(C(F)(F)F)cc1 + C → Cc1ccc(N(C(=O)O)[Si](C)(C)C)cc1 + FC(F)F: exchange of groups with methane; 21.5; 10.0
- C[Si](C)(C)N(C(=O)O)c1ccc(C(F)(F)F)cc1 + ClCl → C[Si](C)(C)N(C(=O)O)c1ccc(C(F)(F)F)c(Cl)c1 + Cl: chlorination of the aromatic ring; -108.4; -104.6
- CC(C)(C)OCC(=O)Nc1ncon1 + O → CC(C)(C)OCC(=O)O + Nc1ncon1: hydrolysis of the C(=O)-N bond; -0.9; -6.8
- CC(C)(C)OCC(=O)Nc1ncon1 + ClCl → CC(C)(CCl)OCC(=O)Nc1ncon1 + Cl: chlorination of a saturated carbon; -113.7; -109.3
- CC(C)(C)OCC(=O)Nc1ncon1 + C → CC + CC(C)OCC(=O)Nc1ncon1: exchange of groups with methane; 25.1; 20.6
- CC(C)(C)OCC(=O)Nc1ncon1 + O[N+](=O)[O-] → CC(C)(C)OCC(=O)Nc1noc([N+](=O)[O-])n1 + O: nitration of the aromatic ring with nitric acid; -65.6; -59.3
- CC(C)(C)OCC(=O)Nc1ncon1 + ClCl → CC(C)(C)OC(Cl)C(=O)Nc1ncon1 + Cl: chlorination of a saturated carbon; -121.4; -117.1
- CC(C)(C)OCC(=O)Nc1ncon1 + ClCl → CC(C)(C)OCC(=O)Nc1noc(Cl)n1 + Cl: chlorination of the aromatic ring; -106.2; -102.7
- NC(=O)CNS(=O)(=O)c1cccc(C2CC2)c1 + [H][H] → CC(C)c1cccc(S(=O)(=O)NCC(N)=O)c1: opening of the three-membered ring with hydrogen; -155.8; -122.4
- NC(=O)CNS(=O)(=O)c1cccc(C2CC2)c1 + ClCl → NC(=O)CNS(=O)(=O)c1cc(C2CC2)ccc1Cl + Cl: chlorination of the aromatic ring; -109.3; -106.4
- NC(=O)CNS(=O)(=O)c1cccc(C2CC2)c1 + O[N+](=O)[O-] → NC(=O)CNS(=O)(=O)c1ccc([N+](=O)[O-])c(C2CC2)c1 + O: nitration of the aromatic ring with nitric acid; -111.5; -105.5
- NC(=O)CNS(=O)(=O)c1cccc(C2CC2)c1 + [H][H] → CCCc1cccc(S(=O)(=O)NCC(N)=O)c1: opening of the three-membered ring with hydrogen; -149.3; -116.8
- NC(=O)CNS(=O)(=O)c1cccc(C2CC2)c1 + C → CC(N)=O + CNS(=O)(=O)c1cccc(C2CC2)c1: exchange of groups with methane; 16.5; -0.6
- NC(=O)CNS(=O)(=O)c1cccc(C2CC2)c1 + C → CCNS(=O)(=O)c1cccc(C2CC2)c1 + NC=O: exchange of groups with methane; 33.0; 20.9
- NC(=O)CNS(=O)(=O)c1cccc(C2CC2)c1 + ClCl → NC(=O)CNS(=O)(=O)c1cccc(C2CC2Cl)c1 + Cl: chlorination of a saturated carbon; -121.2; -115.4
- NC(=O)CNS(=O)(=O)c1cccc(C2CC2)c1 + ClCl → NC(=O)CNS(=O)(=O)c1cccc(C2(Cl)CC2)c1 + Cl: chlorination of a saturated carbon; -118.3; -112.7
- CC(Oc1cnoc1)SCN(C)C + ClCl → CC(Oc1cnoc1Cl)SCN(C)C + Cl: chlorination of the aromatic ring; -110.6; -107.8
- CC(Oc1cnoc1)SCN(C)C + OO → CC(Oc1cnoc1)S(=O)CN(C)C + O: oxidation of the sulfur atom with hydrogen peroxide; -201.7; -196.7
- CC(Oc1cnoc1)SCN(C)C + O[N+](=O)[O-] → CC(Oc1cnoc1[N+](=O)[O-])SCN(C)C + O: nitration of the aromatic ring with nitric acid; -87.4; -78.5
- CC(Oc1cnoc1)SCN(C)C + ClCl → CN(C)CSC(CCl)Oc1cnoc1 + Cl: chlorination of a saturated carbon; -114.7; -111.7
- CC(Oc1cnoc1)SCN(C)C + ClCl → CC(Oc1conc1Cl)SCN(C)C + Cl: chlorination of the aromatic ring; -113.9; -109.3
- CC(Oc1cnoc1)SCN(C)C + C → CC + CN(C)CSCOc1cnoc1: exchange of groups with methane; 24.3; 18.5
- CC(Oc1cnoc1)SCN(C)C + ClCl → CC(Oc1cnoc1)SC(Cl)N(C)C + Cl: chlorination of a saturated carbon; -128.1; -125.6
- CC(Oc1cnoc1)SCN(C)C + O[N+](=O)[O-] → CC(Oc1conc1[N+](=O)[O-])SCN(C)C + O: nitration of the aromatic ring with nitric acid; -98.7; -87.9
- CC(=O)NC(O)CC(=O)CBr + C#N → CC(=O)NC(O)CC(O)(C#N)CBr: addition of hydrogen cyanide to the carbonyl group; -30.9; 17.4
- CC(=O)NC(O)CC(=O)CBr + O → CC(=O)NC(O)CC(O)(O)CBr: hydration of the carbonyl group; -40.4; 11.5
- CC(=O)NC(O)CC(=O)CBr + CN → CN=C(CBr)CC(O)NC(C)=O + O: imine formation with methylamine; -1.1; 6.4
- CC(=O)NC(O)CC(=O)CBr + NO → CC(=O)NC(O)CC(CBr)=NO + O: oxime formation; -40.0; -34.9
- CC(=O)NC(O)CC(=O)CBr + O → CC(=O)O + NC(O)CC(=O)CBr: hydrolysis of the C(=O)-N bond; 26.5; 18.0
- CC(=O)NC(O)CC(=O)CBr + CO → COC(O)(CBr)CC(O)NC(C)=O: addition of methanol to the carbonyl group; -37.9; 19.0
- CC(=O)NC(O)CC(=O)CBr → CC(=O)NC=CC(=O)CBr + O: loss of water; 29.4; -19.2
- CC(=O)NC(O)CC(=O)CBr + C → CC(=O)NCO + CCC(=O)CBr: exchange of groups with methane; 39.2; 23.9
- CSc1cncc(C(C)(C)C)c1 + ClCl → CSc1cncc(C(C)(C)CCl)c1 + Cl: chlorination of a saturated carbon; -121.4; -116.6
- CSc1cncc(C(C)(C)C)c1 + ClCl → CC(C)(C)c1cncc(SCCl)c1 + Cl: chlorination of a saturated carbon; -116.6; -112.1
- CSc1cncc(C(C)(C)C)c1 + OO → CS(=O)c1cncc(C(C)(C)C)c1 + O: oxidation of the sulfur atom with hydrogen peroxide; -215.0; -207.5
- CSc1cncc(C(C)(C)C)c1 + ClCl → CSc1cnc(Cl)c(C(C)(C)C)c1 + Cl: chlorination of the aromatic ring; -118.8; -114.1
- CSc1cncc(C(C)(C)C)c1 + ClCl → CSc1cncc(C(C)(C)C)c1Cl + Cl: chlorination of the aromatic ring; -105.2; -100.4
- CSc1cncc(C(C)(C)C)c1 + C → CC(C)C + CSc1cncc(C)c1: exchange of groups with methane; 10.0; -0.8
- CSc1cncc(C(C)(C)C)c1 + C → CC + CSc1cncc(C(C)C)c1: exchange of groups with methane; 12.7; 7.2
- CSc1cncc(C(C)(C)C)c1 + O[N+](=O)[O-] → CSc1cncc(C(C)(C)C)c1[N+](=O)[O-] + O: nitration of the aromatic ring with nitric acid; -93.2; -84.8
- CCCOC(=O)C(O)Cl + ClCl → CCCOC(=O)C(O)(Cl)Cl + Cl: chlorination of a saturated carbon; -103.3; -101.3
- CCCOC(=O)C(O)Cl + ClCl → CC(Cl)COC(=O)C(O)Cl + Cl: chlorination of a saturated carbon; -122.3; -120.0
- CCCOC(=O)C(O)Cl + O → CCCOC(=O)C(O)O + Cl: exchange of chlorine for hydroxyl; 5.5; 6.4
- CCCOC(=O)C(O)Cl + C → CC + CCOC(=O)C(O)Cl: exchange of groups with methane; 12.2; 7.7
- CCCOC(=O)C(O)Cl + C → CCCOC(C)=O + OCCl: exchange of groups with methane; 14.9; 0.7
- CCCOC(=O)C(O)Cl → CCCOC(=O)C(=O)Cl + [H][H]: loss of hydrogen from the alcohol; 84.5; 46.0
- CCCOC(=O)C(O)Cl + O → CCCO + O=C(O)C(O)Cl: hydrolysis of the C(=O)-O bond; 27.2; 19.8
- N#Cc1cc(N)on1 + O → NC(=O)c1cc(N)on1: addition of water to the C≡N bond; -98.7; -52.8
- N#Cc1cc(N)on1 + O[N+](=O)[O-] → N#Cc1noc(N)c1[N+](=O)[O-] + O: nitration of the aromatic ring with nitric acid; -111.9; -106.5
- N#Cc1cc(N)on1 + ClCl → N#Cc1noc(N)c1Cl + Cl: chlorination of the aromatic ring; -99.8; -98.3